Conformers, calculated (gas phase, atoms numbered as in the SMILES, hydrogens last, ±0.1 kcal/mol)

**C[S@@](=O)CC(=O)CO**

| conformer | shape | ΔE (kcal/mol) |
| --- | --- | --- |
| 1 | C1-S2-C4-C5 -59°; S2-C4-C5-O6 98°; C4-C5-C7-O8 -1°; C5-C7-O8-H16 67°; hydrogen bond O8-H···O3 1.88 Å | 0.00 |
| 2 | C1-S2-C4-C5 -170°; S2-C4-C5-O6 -98°; C4-C5-C7-O8 3°; C5-C7-O8-H16 -67°; hydrogen bond O8-H···O3 1.86 Å | 1.60 |
| 3 | C1-S2-C4-C5 -58°; S2-C4-C5-O6 94°; C4-C5-C7-O8 179°; C5-C7-O8-H16 -1°; hydrogen bond O8-H···O6 2.06 Å | 2.15 |
| 4 | C1-S2-C4-C5 -47°; S2-C4-C5-O6 108°; C4-C5-C7-O8 79°; C5-C7-O8-H16 -71°; hydrogen bond O8-H···O3 1.79 Å | 2.99 |
| 5 | C1-S2-C4-C5 78°; S2-C4-C5-O6 -78°; C4-C5-C7-O8 -177°; C5-C7-O8-H16 -1°; hydrogen bond O8-H···O6 2.05 Å | 3.71 |

**C[S@@](=O)CC(=O)Cl**

| conformer | shape | ΔE (kcal/mol) |
| --- | --- | --- |
| 1 | C1-S2-C4-C5 56°; S2-C4-C5-O6 -111° | 0.00 |
| 2 | C1-S2-C4-C5 71°; S2-C4-C5-O6 -4° | 0.16 |
| 3 | C1-S2-C4-C5 -60°; S2-C4-C5-O6 86° | 0.51 |
| 4 | C1-S2-C4-C5 -175°; S2-C4-C5-O6 116° | 0.98 |
| 5 | C1-S2-C4-C5 179°; S2-C4-C5-O6 -77° | 1.85 |

**C[S@@](=O)CC(N)=O**

| conformer | shape | ΔE (kcal/mol) |
| --- | --- | --- |
| 1 | C1-S2-C4-C5 -53°; S2-C4-C5-N6 -55°; C4-C5-N6-H13 174°; hydrogen bond N6-H···O3 2.00 Å | 0.00 |
| 2 | C1-S2-C4-C5 -177°; S2-C4-C5-N6 50°; C4-C5-N6-H13 -11°; hydrogen bond N6-H···O3 2.04 Å | 1.52 |
| 3 | C1-S2-C4-C5 78°; S2-C4-C5-N6 106°; C4-C5-N6-H13 -177° | 4.27 |